Heats of reaction, computed (gas phase, 298.15 K, machine-learned potential, ±0.03 eV):

reaction: type | ΔH (eV) | Gibbs energy of reaction (eV)
CC(C)(C)C(C)(C)CS + C → CC + CC(C)C(C)(C)CS: exchange of groups with methane | 0.076 | -0.016
CC(C)(C)C(C)(C)CS + ClCl → CC(C)(CS)C(C)(C)CCl + Cl: chlorination of a saturated carbon | -1.158 | -1.143
CC(C)(C)C(C)(C)CS + C → CC(C)(C)C + CC(C)CS: exchange of groups with methane | -0.073 | -0.172
CC(C)(C)C(C)(C)CS + ClCl → CC(C)(C)C(C)(CS)CCl + Cl: chlorination of a saturated carbon | -1.198 | -1.153
CC(C)(C)C(F)(F)F + ClCl → CC(C)(CCl)C(F)(F)F + Cl: chlorination of a saturated carbon | -1.139 | -1.146
CC(C)(C)C(F)(F)F + C → CC(C)(C)C + FC(F)F: exchange of groups with methane | 0.422 | 0.382
CC(C)(C)C(F)(F)F + C → CC(C)C + CC(F)(F)F: exchange of groups with methane | 0.186 | 0.103